# Conformers, calculated (isolated molecules, atoms numbered as in the SMILES, hydrogens last, ±0.004 eV)

## CN(N)c1cncc(NC(=O)N[C@H]2CCNC2)c1C=O

conformer: shape | relative energy (eV)
1: C1-N2-N3-H24 47°; C1-N2-C4-C5 -5°; C7-C8-N9-C10 9°; C8-N9-C10-O11 -3°; N9-C10-N12-C13 -174°; hydrogen bond N9-H···O20 1.83 Å | 0.000
2: C1-N2-N3-H24 -166°; C1-N2-C4-C5 -112°; C7-C8-N9-C10 -3°; C8-N9-C10-O11 5°; N9-C10-N12-C13 170°; hydrogen bond N9-H···O20 1.83 Å | 0.000
3: C1-N2-N3-H24 70°; C1-N2-C4-C5 2°; C7-C8-N9-C10 -39°; C8-N9-C10-O11 -2°; N9-C10-N12-C13 -18°; hydrogen bond N9-H···O20 2.23 Å; hydrogen bond N9-H···N16 1.95 Å | 0.060
4: C1-N2-N3-H24 -64°; C1-N2-C4-C5 -103°; C7-C8-N9-C10 0°; C8-N9-C10-O11 5°; N9-C10-N12-C13 171°; hydrogen bond N9-H···O20 1.83 Å | 0.072
5: C1-N2-N3-H24 165°; C1-N2-C4-C5 113°; C7-C8-N9-C10 3°; C8-N9-C10-O11 -7°; N9-C10-N12-C13 -174°; hydrogen bond N9-H···O20 1.82 Å | 0.081

## CN(N)c1coc2ccccc12

1: C1-N2-N3-H16 -46°; C1-N2-C4-C5 -8° | 0.000
2: C1-N2-N3-H16 -39°; C1-N2-C4-C5 125° | 0.019
3: C1-N2-N3-H16 148°; C1-N2-C4-C5 -1° | 0.020
4: C1-N2-N3-H16 162°; C1-N2-C4-C5 126° | 0.025

## CN(N)c1ncnc(CS[C@H]2c3nncnc3NC[C@H]2F)n1

1: C1-N2-N3-H26 -128°; C1-N2-C4-N5 179°; N7-C8-C9-S10 174°; C8-C9-S10-C11 -84°; C9-S10-C11-C12 54° | 0.000
2: C1-N2-N3-H26 141°; C1-N2-C4-N5 171°; N7-C8-C9-S10 -94°; C8-C9-S10-C11 -76°; C9-S10-C11-C12 139° | 0.052
3: C1-N2-N3-H26 125°; C1-N2-C4-N5 175°; N7-C8-C9-S10 -72°; C8-C9-S10-C11 86°; C9-S10-C11-C12 76° | 0.060
4: C1-N2-N3-H26 -123°; C1-N2-C4-N5 5°; N7-C8-C9-S10 -80°; C8-C9-S10-C11 77°; C9-S10-C11-C12 83° | 0.070
5: C1-N2-N3-H26 -127°; C1-N2-C4-N5 172°; N7-C8-C9-S10 -74°; C8-C9-S10-C11 -64°; C9-S10-C11-C12 -35° | 0.134